Reaction enthalpies from bond strengths, computed (isolated molecules, 298.15 K, bond dissociation enthalpies in kcal/mol, ±0.5 kcal/mol):

COC(=O)CNC(=O)CC=O + [H][H] → CO + O=CCNC(=O)CC=O; broken O-C in COC(=O)CNC(=O)CC=O 100.6, H-H in [H][H] 104.1; formed O-H in CO 104.7, C-H in O=CCNC(=O)CC=O 90.2; ΔH 204.7 - 194.9 = 9.8 kcal/mol

COCC(N)C(=O)NCCO + [H][H] → CNC(=O)C(N)COC + CO; broken C-C in COCC(N)C(=O)NCCO 81.6, H-H in [H][H] 104.1; formed C-H in CNC(=O)C(N)COC 93.1, C-H in CO 96.0; ΔH 185.7 - 189.1 = -3.4 kcal/mol